Bond lengths and angles of CC(=O)c1cccc2c1ncc1cc(/C=C\C#N)ncc12 (computed, gas phase, atoms numbered as in the SMILES, hydrogens last):

bond: length (Å)
C1-C2: 1.504
C2=O3: 1.214
C2-C4: 1.508
C4:C5: 1.383
C5:C6: 1.399
C6:C7: 1.377
C7:C8: 1.407
C8:C9: 1.415
C9:N10: 1.384
N10:C11: 1.295
C11:C12: 1.435
C12:C13: 1.402
C13:C14: 1.383
C14-C15: 1.464
C15=C16: 1.345
C16-C17: 1.426
C17#N18: 1.159
C14:N19: 1.362
N19:C20: 1.315
C20:C21: 1.412
C9:C4: 1.416
C21:C12: 1.399
C21:C8: 1.442
C1-H22: 1.087
C1-H23: 1.086
C1-H24: 1.088
C5-H25: 1.080
C6-H26: 1.080
C7-H27: 1.080
C11-H28: 1.085
C13-H29: 1.080
C15-H30: 1.082
C16-H31: 1.080
C20-H32: 1.082

angle: value (degrees)
C1-C2-O3: 120.9
C1-C2-C4: 120.7
O3-C2-C4: 118.3
C2-C4-C5: 116.1
C2-C4-C9: 124.5
C5-C4-C9: 119.4
C4-C5-C6: 121.1
C5-C6-C7: 120.2
C6-C7-C8: 120.5
C7-C8-C9: 119.3
C7-C8-C21: 122.9
C9-C8-C21: 117.7
C8-C9-N10: 122.5
C8-C9-C4: 119.6